Computed forces (hartree/bohr, ±0.00018) and positions (bohr), distorted molecules. Atoms in the order of the SMILES, hydrogens last

**C#CC/C=C(\c1ccc(OC)cc1)C1CC1**

Energy above the relaxed shape: 0.1491 hartree

{"atoms": ["C", "C", "C", "C", "C", "C", "C", "C", "C", "O", "C", "C", "C", "C", "C", "C", "H", "H", "H", "H", "H", "H", "H", "H", "H", "H", "H", "H", "H", "H", "H", "H"],
 "forces": [[-0.0005, 0.0018, 0.002], [0.0005, -0.0006, -0.002], [0.0057, -0.0008, -0.003], [0.0552, 0.0329, -0.0687], [-0.1884, -0.0827, 0.2332], [-0.0054, 0.0654, -0.1038], [-0.0081, 0.0169, -0.029], [0.0001, -0.0047, -0.0032], [0.0001, 0.0005, -0.001], [0.0001, 0.0002, 0.0001], [0.0002, 0.0002, -0.0002], [-0.0023, -0.0046, 0.0014], [-0.0072, 0.004, 0.0062], [0.1209, -0.0166, -0.0261], [-0.0165, -0.0012, 0.0009], [0.0163, -0.0098, -0.0029], [0.0001, -0.0006, -0.0005], [-0.0009, 0.001, -0.0015], [-0.0006, -0.0007, 0.0002], [0.0047, 0.0011, -0.0024], [0.0012, 0.0003, 0.0001], [-0.0003, 0.0005, -0.0005], [-0.0001, -0.0001, 0.0001], [0.0001, 0.0, 0.0001], [0.0, 0.0001, 0.0], [0.0, -0.0005, 0.0005], [0.0026, 0.0005, 0.001], [0.0227, -0.006, -0.0004], [-0.0004, 0.0037, -0.0005], [0.0008, -0.0008, -0.0007], [-0.0015, 0.0024, 0.0007], [0.0011, -0.0019, 0.0]],
 "positions": [[-4.2, 1.299, 7.183], [-3.75, -0.248, 5.573], [-3.135, -2.102, 3.61], [-0.347, -2.654, 3.482], [1.709, -1.677, 1.101], [0.471, -0.179, -0.426], [1.149, -0.692, -2.937], [0.471, 0.919, -4.877], [-0.889, 3.121, -4.359], [-1.46, 4.586, -6.389], [-2.85, 6.819, -5.914], [-1.546, 3.689, -1.879], [-0.858, 2.039, 0.057], [3.916, -2.754, 1.557], [4.889, -4.944, 3.067], [4.57, -5.215, 0.259], [-4.6, 2.653, 8.609], [-3.82, -1.416, 1.795], [-4.152, -3.85, 4.025], [0.396, -3.786, 5.016], [2.208, -2.384, -3.365], [0.973, 0.514, -6.815], [-4.678, 6.393, -5.062], [-3.136, 7.705, -7.74], [-1.803, 8.101, -4.683], [-2.567, 5.392, -1.418], [-1.343, 2.521, 1.984], [5.254, -1.242, 1.232], [6.783, -4.795, 3.804], [3.588, -5.963, 4.26], [3.0, -6.349, -0.385], [6.239, -5.278, -0.912]]}

**COC(=O)CC(=O)/C=C/S**

Energy above the relaxed shape: 0.0405 hartree

{"atoms": ["C", "O", "C", "O", "C", "C", "O", "C", "C", "S", "H", "H", "H", "H", "H", "H", "H", "H"],
 "forces": [[-0.0488, -0.0484, -0.0007], [0.0193, 0.0718, -0.0488], [-0.0429, -0.081, 0.0799], [0.0299, 0.0133, -0.0176], [0.0381, -0.0157, 0.0015], [-0.0489, -0.0289, -0.031], [0.0169, 0.0102, 0.0059], [0.0882, 0.0828, 0.0515], [-0.0445, -0.0352, -0.0125], [0.0083, 0.0235, 0.0334], [0.0116, 0.0043, -0.0089], [0.0172, 0.0286, -0.0065], [0.0131, 0.0159, 0.0216], [-0.0285, -0.0083, 0.0143], [0.0049, 0.0281, -0.0122], [-0.0087, -0.0244, -0.027], [-0.0087, -0.0183, -0.0249], [-0.0166, -0.0186, -0.0179]],
 "positions": [[-1.154, 2.817, -4.787], [0.704, 1.605, -3.235], [0.187, -0.597, -2.56], [-1.91, -1.636, -2.65], [2.266, -1.606, -0.825], [2.664, -0.097, 1.765], [4.53, 1.1, 2.155], [0.536, -0.304, 3.613], [-1.526, -1.55, 3.489], [-3.953, -1.914, 5.576], [-2.877, 3.053, -3.612], [-0.458, 4.507, -5.496], [-1.768, 1.526, -6.4], [4.184, -1.379, -1.816], [1.894, -3.663, -0.297], [0.972, 0.978, 5.339], [-1.838, -2.59, 1.838], [-2.83, -0.336, 7.415]]}